Bonds broken and formed, computed (gas phase, 298.15 K, bond dissociation enthalpies in kJ/mol, machine-learned potential, ±3 kJ/mol)

COC(=O)CNC(=O)NCCc1ccccc1 + hydrogen peroxide, OO -> O=C(NCO)NCCc1ccccc1 + COC(=O)O; broken C-C in COC(=O)CNC(=O)NCCc1ccccc1 366, O-O in hydrogen peroxide, OO 210; formed C-O in O=C(NCO)NCCc1ccccc1 395, C-O in COC(=O)O 468; ΔH 576 - 863 = -287 kJ/mol

COP(=O)(CC(F)(F)F)OC + water, O -> COP(=O)(O)CC(F)(F)F + methanol, CO; broken P-O in COP(=O)(CC(F)(F)F)OC 462, O-H in water, O 496; formed P-O in COP(=O)(O)CC(F)(F)F 506, O-H in methanol, CO 438; ΔH 958 - 944 = 14 kJ/mol